One bond to hydrogen stretched or pressed: calculated positions (pm) and forces (nN, ±0.014); atoms in the order of the SMILES, hydrogens last

| molecule | bond | relaxed length (pm) | length (pm) | force on H, away from its neighbour (nN) | energy above the relaxed shape (zJ) |
| --- | --- | --- | --- | --- | --- |
| COC[C@H](Br)CCC(C)(C)C | C9–H24 | 109.1 | 130.9 | -6.253 | 84 |
| CC(=O)NCCOC(F)(F)F | C6–H18 | 108.8 | 130.7 | -6.426 | 86 |
| C[Si](C)(C)/C=N\CCC(=O)O | C1–H14 | 109.0 | 130.7 | -6.369 | 85 |
| O=C1[C@H](OC(F)(F)F)CC[C@H]1[N+](=O)[O-] | C10–H19 | 108.6 | 130.2 | -6.446 | 86 |
| C=C(C)C[SiH3] | C3–H10 | 108.8 | 141.4 | -7.276 | 161 |
| C=CCC[C@](O)(C#N)COC | C3–H16 | 109.4 | 100.6 | 5.887 | 24 |
| OB(O)CCCBr | C5–H12 | 109.1 | 100.3 | 5.875 | 24 |

COC[C@H](Br)CCC(C)(C)C:

| atom | x (pm) | y (pm) | z (pm) | Fx (nN) | Fy (nN) | Fz (nN) |
| --- | --- | --- | --- | --- | --- | --- |
| C1 | 24.5 | -362.6 | -139.9 | -0.050 | -0.030 | 0.012 |
| O2 | 80.1 | -267.3 | -52.1 | 0.027 | 0.014 | 0.014 |
| C3 | 6.2 | -258.4 | 67.5 | -0.061 | 0.005 | -0.005 |
| C4 | 73.2 | -153.8 | 154.2 | 0.012 | -0.048 | 0.041 |
| Br5 | -31.9 | -141.8 | 319.1 | 0.003 | 0.005 | -0.009 |
| C6 | 88.1 | -17.5 | 89.0 | 0.044 | 0.040 | -0.021 |
| C7 | -40.9 | 39.1 | 31.3 | -0.045 | -0.015 | 0.125 |
| C8 | -32.0 | 182.8 | -22.3 | 0.024 | 0.412 | -0.256 |
| C9 | -1.9 | 281.4 | 90.2 | -0.128 | 4.869 | -1.865 |
| C10 | -167.5 | 217.8 | -83.5 | -0.036 | 0.011 | -0.016 |
| C11 | 75.5 | 193.7 | -130.3 | -0.050 | -0.023 | -0.042 |
| H12 | 85.9 | -364.2 | -229.3 | 0.020 | -0.001 | -0.020 |
| H13 | -78.1 | -335.8 | -166.8 | 0.003 | -0.001 | 0.000 |
| H14 | 23.9 | -462.3 | -94.6 | 0.009 | 0.015 | -0.003 |
| H15 | -97.6 | -230.0 | 46.9 | 0.032 | -0.006 | 0.001 |
| H16 | 4.9 | -354.7 | 119.6 | 0.006 | 0.003 | -0.004 |
| H17 | 170.0 | -190.2 | 187.5 | -0.005 | 0.021 | -0.009 |
| H18 | 161.8 | -30.1 | 9.3 | -0.021 | 0.003 | 0.020 |
| H19 | 130.8 | 50.7 | 162.6 | 0.014 | -0.011 | 0.000 |
| H20 | -119.1 | 35.9 | 107.8 | 0.015 | -0.008 | -0.018 |
| H21 | -74.0 | -25.2 | -50.8 | 0.009 | 0.040 | 0.004 |
| H22 | 96.6 | 264.7 | 133.7 | 0.012 | 0.304 | -0.121 |
| H23 | -76.0 | 273.3 | 170.0 | -0.028 | 0.308 | -0.115 |
| H24 | -4.5 | 404.2 | 44.8 | 0.141 | -5.848 | 2.211 |
| H25 | -246.8 | 211.0 | -8.7 | 0.009 | 0.004 | -0.008 |
| H26 | -192.2 | 149.7 | -165.1 | -0.001 | -0.020 | -0.009 |
| H27 | -167.1 | 319.5 | -123.1 | 0.024 | -0.038 | 0.033 |
| H28 | 175.1 | 176.4 | -89.7 | 0.016 | -0.003 | 0.000 |
| H29 | 58.2 | 121.0 | -210.0 | 0.014 | 0.013 | 0.034 |
| H30 | 74.6 | 293.4 | -174.7 | -0.009 | -0.018 | 0.025 |

CC(=O)NCCOC(F)(F)F:

| atom | x (pm) | y (pm) | z (pm) | Fx (nN) | Fy (nN) | Fz (nN) |
| --- | --- | --- | --- | --- | --- | --- |
| C1 | -257.3 | -149.2 | -12.5 | -0.036 | -0.021 | -0.042 |
| C2 | -183.7 | -24.8 | 29.7 | 0.047 | 0.029 | 0.035 |
| O3 | -224.7 | 87.1 | 4.5 | -0.063 | -0.007 | -0.001 |
| N4 | -68.5 | -44.5 | 99.8 | 0.020 | -0.012 | 0.045 |
| C5 | 15.3 | 67.9 | 134.5 | -0.242 | 0.024 | -0.294 |
| C6 | 98.7 | 115.7 | 18.2 | -3.146 | 0.835 | -4.467 |
| O7 | 191.1 | 9.3 | -12.3 | -0.351 | 0.231 | 0.013 |
| C8 | 250.8 | 18.4 | -131.3 | 0.037 | 0.107 | -0.211 |
| F9 | 316.0 | 134.2 | -147.4 | -0.013 | -0.056 | 0.023 |
| F10 | 164.5 | 8.8 | -233.1 | 0.066 | -0.051 | 0.013 |
| F11 | 338.0 | -80.4 | -142.0 | 0.009 | -0.014 | 0.026 |
| H12 | -357.6 | -145.7 | 29.3 | 0.008 | 0.003 | -0.001 |
| H13 | -208.3 | -240.9 | 19.3 | 0.006 | 0.004 | -0.003 |
| H14 | -266.5 | -148.8 | -120.9 | 0.009 | -0.005 | 0.031 |
| H15 | -29.4 | -136.8 | 103.9 | -0.015 | 0.004 | -0.008 |
| H16 | 80.0 | 39.2 | 217.1 | 0.057 | 0.000 | -0.011 |
| H17 | -49.1 | 149.6 | 166.7 | 0.028 | -0.011 | -0.028 |
| H18 | 22.7 | 139.9 | -85.3 | 3.692 | -1.126 | 5.139 |
| H19 | 155.1 | 205.1 | 44.5 | -0.115 | 0.063 | -0.262 |

C[Si](C)(C)/C=N\CCC(=O)O:

| atom | x (pm) | y (pm) | z (pm) | Fx (nN) | Fy (nN) | Fz (nN) |
| --- | --- | --- | --- | --- | --- | --- |
| C1 | 243.4 | -52.3 | 25.4 | -1.964 | -4.128 | -3.038 |
| Si2 | 134.7 | 99.0 | 15.4 | -0.200 | -0.121 | -0.180 |
| C3 | 107.0 | 151.0 | -161.7 | 0.012 | 0.023 | 0.019 |
| C4 | 211.2 | 239.0 | 111.9 | 0.039 | -0.068 | 0.016 |
| C5 | -32.7 | 67.5 | 101.6 | 0.011 | -0.011 | 0.019 |
| N6 | -119.1 | -25.3 | 84.9 | 0.012 | 0.018 | 0.007 |
| C7 | -97.8 | -128.0 | -16.3 | -0.005 | 0.028 | -0.052 |
| C8 | -229.3 | -156.8 | -88.0 | -0.027 | -0.001 | -0.019 |
| C9 | -339.2 | -213.7 | 0.4 | -0.035 | -0.063 | -0.069 |
| O10 | -413.1 | -300.8 | -36.9 | 0.031 | 0.043 | 0.025 |
| O11 | -350.9 | -159.1 | 121.9 | -0.008 | 0.026 | 0.047 |
| H12 | 252.4 | -87.5 | 128.3 | -0.099 | -0.261 | -0.157 |
| H13 | 343.6 | -28.2 | -10.3 | -0.055 | -0.240 | -0.188 |
| H14 | 198.0 | -151.2 | -47.0 | 2.285 | 4.779 | 3.538 |
| H15 | 202.3 | 178.9 | -207.1 | 0.003 | 0.004 | -0.010 |
| H16 | 63.6 | 71.6 | -222.4 | -0.008 | -0.014 | 0.012 |
| H17 | 41.0 | 237.6 | -167.2 | 0.004 | -0.003 | 0.000 |
| H18 | 309.1 | 264.6 | 71.6 | 0.028 | 0.024 | -0.008 |
| H19 | 149.0 | 328.5 | 107.8 | -0.015 | -0.015 | -0.009 |
| H20 | 224.4 | 212.1 | 216.8 | 0.000 | 0.011 | 0.003 |
| H21 | -60.0 | 138.8 | 180.0 | 0.001 | -0.002 | 0.000 |
| H22 | -21.7 | -99.7 | -89.4 | -0.026 | -0.001 | 0.023 |
| H23 | -63.3 | -218.0 | 35.0 | 0.010 | -0.016 | 0.002 |
| H24 | -213.8 | -227.6 | -169.0 | 0.004 | -0.004 | 0.020 |
| H25 | -267.1 | -64.1 | -131.8 | 0.006 | 0.002 | 0.001 |
| H26 | -279.3 | -92.9 | 133.9 | -0.003 | -0.011 | -0.005 |

O=C1[C@H](OC(F)(F)F)CC[C@H]1[N+](=O)[O-]:

| atom | x (pm) | y (pm) | z (pm) | Fx (nN) | Fy (nN) | Fz (nN) |
| --- | --- | --- | --- | --- | --- | --- |
| O1 | -198.0 | -3.5 | 125.6 | 0.003 | 0.024 | -0.012 |
| C2 | -105.0 | 22.6 | 55.3 | 0.046 | -0.063 | -0.007 |
| C3 | 18.6 | -63.5 | 30.9 | -0.107 | -0.038 | -0.027 |
| O4 | 46.9 | -139.4 | 147.2 | 0.015 | 0.027 | -0.030 |
| C5 | 94.0 | -263.2 | 124.6 | -0.014 | -0.003 | 0.020 |
| F6 | 205.4 | -262.0 | 50.2 | 0.007 | 0.001 | 0.001 |
| F7 | 121.4 | -318.6 | 240.7 | 0.005 | 0.003 | -0.015 |
| F8 | 6.0 | -339.9 | 60.1 | 0.014 | 0.004 | 0.007 |
| C9 | 125.4 | 37.6 | -7.9 | 0.156 | 0.228 | -0.069 |
| C10 | 47.8 | 136.9 | -95.4 | 2.719 | 4.881 | -0.583 |
| C11 | -85.6 | 153.8 | -22.8 | 0.080 | 0.242 | -0.017 |
| N12 | -199.9 | 172.0 | -116.5 | -0.051 | 0.076 | -0.043 |
| O13 | -263.4 | 275.7 | -110.0 | 0.046 | -0.065 | 0.017 |
| O14 | -220.9 | 79.9 | -194.2 | 0.031 | 0.005 | 0.010 |
| H15 | -4.9 | -129.0 | -53.6 | -0.004 | 0.013 | 0.026 |
| H16 | 162.5 | 85.8 | 82.6 | 0.009 | -0.005 | 0.037 |
| H17 | 209.3 | -7.5 | -59.9 | -0.009 | 0.018 | -0.007 |
| H18 | 28.7 | 93.0 | -193.3 | 0.153 | 0.273 | -0.058 |
| H19 | 110.1 | 250.1 | -111.8 | -3.093 | -5.607 | 0.740 |
| H20 | -87.9 | 238.1 | 45.7 | -0.006 | -0.013 | 0.008 |

C=C(C)C[SiH3]:

| atom | x (pm) | y (pm) | z (pm) | Fx (nN) | Fy (nN) | Fz (nN) |
| --- | --- | --- | --- | --- | --- | --- |
| C1 | -98.5 | 153.2 | -57.2 | -0.023 | 0.065 | 0.013 |
| C2 | -48.1 | 29.5 | -55.3 | -0.017 | 0.483 | -0.406 |
| C3 | 24.3 | -28.5 | -173.1 | 0.393 | 3.905 | -4.304 |
| C4 | -58.1 | -58.5 | 66.2 | 0.075 | -0.166 | -0.086 |
| Si5 | 95.7 | -47.6 | 173.4 | 0.025 | 0.014 | 0.009 |
| H6 | -88.1 | 216.5 | -144.3 | 0.017 | -0.062 | 0.042 |
| H7 | -150.8 | 193.9 | 28.2 | -0.030 | -0.008 | 0.038 |
| H8 | 124.6 | -61.2 | -145.2 | 0.105 | 0.311 | -0.319 |
| H9 | -28.5 | -116.5 | -210.6 | 0.006 | 0.311 | -0.355 |
| H10 | 35.3 | 65.5 | -278.1 | -0.536 | -4.888 | 5.363 |
| H11 | -73.4 | -162.7 | 36.8 | -0.001 | 0.027 | 0.036 |
| H12 | -143.3 | -29.3 | 127.8 | -0.011 | 0.014 | -0.034 |
| H13 | 216.4 | -79.6 | 94.6 | 0.003 | -0.007 | -0.010 |
| H14 | 86.6 | -142.5 | 286.3 | 0.000 | -0.007 | -0.003 |
| H15 | 108.7 | 89.5 | 226.3 | -0.002 | 0.006 | 0.016 |

C=CCC[C@](O)(C#N)COC:

| atom | x (pm) | y (pm) | z (pm) | Fx (nN) | Fy (nN) | Fz (nN) |
| --- | --- | --- | --- | --- | --- | --- |
| C1 | -51.0 | 306.5 | -223.5 | 0.008 | 0.066 | -0.049 |
| C2 | 43.0 | 313.2 | -129.4 | -0.131 | 0.060 | -0.021 |
| C3 | 80.2 | 204.6 | -33.2 | -5.354 | 1.113 | 0.742 |
| C4 | -0.9 | 77.0 | -48.4 | -0.166 | 0.074 | 0.023 |
| C5 | 36.3 | -29.5 | 54.0 | 0.002 | -0.012 | 0.037 |
| O6 | 12.9 | 23.3 | 182.7 | 0.012 | 0.025 | -0.018 |
| C7 | 179.7 | -65.8 | 39.1 | -0.030 | 0.003 | 0.012 |
| N8 | 291.0 | -93.5 | 24.6 | 0.019 | 0.007 | -0.003 |
| C9 | -47.7 | -155.0 | 34.2 | 0.005 | -0.022 | 0.011 |
| O10 | -20.7 | -240.0 | 142.8 | -0.019 | -0.014 | -0.007 |
| C11 | -96.0 | -359.4 | 137.2 | 0.013 | 0.016 | 0.014 |
| H12 | -111.0 | 218.0 | -239.2 | -0.013 | -0.008 | 0.011 |
| H13 | -70.4 | 390.8 | -288.4 | 0.010 | -0.039 | 0.023 |
| H14 | 99.5 | 405.2 | -119.2 | 0.004 | -0.005 | -0.006 |
| H15 | 69.3 | 242.0 | 68.9 | -0.120 | 0.010 | -0.032 |
| H16 | 178.0 | 183.8 | -44.5 | 5.720 | -1.220 | -0.674 |
| H17 | -107.1 | 98.1 | -34.5 | 0.021 | -0.025 | -0.015 |
| H18 | 12.4 | 35.2 | -148.4 | 0.009 | -0.012 | -0.020 |
| H19 | 14.5 | -51.3 | 243.7 | 0.001 | -0.021 | 0.004 |
| H20 | -22.4 | -203.2 | -60.8 | -0.001 | -0.007 | -0.021 |
| H21 | -153.4 | -126.1 | 33.0 | 0.007 | 0.004 | 0.009 |
| H22 | -72.2 | -416.0 | 46.8 | -0.004 | -0.001 | 0.001 |
| H23 | -69.3 | -418.2 | 224.5 | -0.007 | 0.011 | -0.016 |
| H24 | -203.2 | -338.0 | 138.9 | 0.013 | -0.003 | -0.003 |

OB(O)CCCBr:

| atom | x (pm) | y (pm) | z (pm) | Fx (nN) | Fy (nN) | Fz (nN) |
| --- | --- | --- | --- | --- | --- | --- |
| O1 | -39.5 | 37.8 | 178.5 | -0.011 | 0.006 | 0.012 |
| B2 | 77.6 | 50.4 | 108.5 | 0.051 | 0.016 | -0.038 |
| O3 | 199.7 | 64.4 | 168.5 | 0.002 | -0.004 | 0.013 |
| C4 | 73.5 | 51.4 | -48.5 | -0.019 | -0.033 | 0.141 |
| C5 | -63.0 | 28.9 | -113.0 | -0.352 | -0.839 | 5.448 |
| C6 | -122.2 | -108.2 | -88.1 | -0.030 | -0.009 | 0.119 |
| Br7 | -12.8 | -250.1 | -166.5 | 0.001 | -0.001 | -0.011 |
| H8 | -30.3 | 39.6 | 273.9 | 0.000 | 0.004 | -0.001 |
| H9 | 199.2 | 64.6 | 264.2 | -0.006 | -0.007 | 0.002 |
| H10 | 144.9 | -22.4 | -85.8 | 0.006 | 0.010 | 0.000 |
| H11 | 113.4 | 147.9 | -81.0 | 0.004 | 0.019 | -0.016 |
| H12 | -57.7 | 44.2 | -212.0 | 0.354 | 0.900 | -5.795 |
| H13 | -135.0 | 101.0 | -73.3 | -0.002 | -0.032 | 0.118 |
| H14 | -128.7 | -131.5 | 17.5 | -0.015 | -0.037 | 0.009 |
| H15 | -219.6 | -119.4 | -134.5 | 0.018 | 0.007 | 0.003 |